Enthalpies of homolysis of CSc1cscc1SC (calculated, isolated molecules, 298.15 K, ±0.5 kcal/mol)

bond	radicals formed	enthalpy of homolysis (kcal/mol)
C-S	[CH3] + CSc1cscc1[S]	66.4
C-S	C[S] + CSc1[c]csc1	90.3
C-H	[CH2]Sc1cscc1SC + [H]	95.6
C-H	CSc1[c]scc1SC + [H]	117.1